Calculated effects of one substituent (isolated molecules, 298.15 K, ±0.5 kcal/mol):

Addition of hydrogen cyanide to the carbonyl group with C#N

substituent	molecule	product	reaction enthalpy (kcal/mol)
methoxycarbonyl	C=CC(C=O)C(=O)OC	C=CC(C(=O)OC)C(O)C#N	-15.7
4-fluorophenyl	C=CC(C=O)c1ccc(F)cc1	C=CC(c1ccc(F)cc1)C(O)C#N	-15.2
4-methylphenyl	C=CC(C=O)c1ccc(C)cc1	C=CC(c1ccc(C)cc1)C(O)C#N	-14.8
4-nitrophenyl	C=CC(C=O)c1ccc([N+](=O)[O-])cc1	C=CC(c1ccc([N+](=O)[O-])cc1)C(O)C#N	-14.7
4-pyridyl	C=CC(C=O)c1ccncc1	C=CC(c1ccncc1)C(O)C#N	-14.6

Bond dissociation enthalpy

substituent	molecule	product	bond dissociation enthalpy (kcal/mol)
methyl	CC1=CC1C	CC1=[C]C1C + [H]	106.7
allyl	C=CCC1=CC1C	C=CCC1=[C]C1C + [H]	106.7
4-aminophenyl	CC1C=C1c1ccc(N)cc1	CC1[C]=C1c1ccc(N)cc1 + [H]	107.8
phenoxy	CC1C=C1Oc1ccccc1	CC1[C]=C1Oc1ccccc1 + [H]	110.4
fluoro	CC1C=C1F	CC1[C]=C1F + [H]	111.7

Deprotonation enthalpy

substituent	molecule	product	deprotonation enthalpy (kcal/mol)
methoxycarbonyl	COC(=O)CS(=O)(=O)NCC#N	COC(=O)[CH-]S(=O)(=O)NCC#N	335.4
ethynyl	C#CCS(=O)(=O)NCC#N	C#C[CH-]S(=O)(=O)NCC#N	339.1
mercapto	N#CCNS(=O)(=O)CS	N#CCNS(=O)(=O)[CH-]S	346.2
H	CS(=O)(=O)NCC#N	[CH2-]S(=O)(=O)NCC#N	356.0
amino	N#CCNS(=O)(=O)CN	N#CCNS(=O)(=O)[CH-]N	359.7